**Bond dissociation enthalpy by substituent, calculated (isolated molecules, 298.15 K, from a machine-learned potential, ±3 kJ/mol)**

substituent,molecule,product,bond dissociation enthalpy (kJ/mol)
isopropyl,CC(=O)Nc1cocc1C(C)C,CC(=O)Nc1[c]occ1C(C)C + [H],508
benzyl,CC(=O)Nc1cocc1Cc1ccccc1,CC(=O)Nc1[c]occ1Cc1ccccc1 + [H],508
methoxy,COc1cocc1NC(C)=O,COc1co[c]c1NC(C)=O + [H],509
methylsulfonyl,CC(=O)Nc1cocc1S(C)(=O)=O,CC(=O)Nc1[c]occ1S(C)(=O)=O + [H],511
carboxy,CC(=O)Nc1cocc1C(=O)O,CC(=O)Nc1[c]occ1C(=O)O + [H],512